Conformers of C=Cc1ccccc1CC[C@@H]1CN1, computed (gas phase, atoms numbered as in the SMILES, hydrogens last, ±0.004 eV)

conformer: shape, energy above the lowest (eV)
1: C1-C2-C3-C4 -28°; C7-C8-C9-C10 83°; C8-C9-C10-C11 63°; C9-C10-C11-C12 144°, 0.000
2: C1-C2-C3-C4 26°; C7-C8-C9-C10 -104°; C8-C9-C10-C11 -175°; C9-C10-C11-C12 145°, 0.014
3: C1-C2-C3-C4 28°; C7-C8-C9-C10 77°; C8-C9-C10-C11 59°; C9-C10-C11-C12 145°, 0.015
4: C1-C2-C3-C4 30°; C7-C8-C9-C10 -104°; C8-C9-C10-C11 61°; C9-C10-C11-C12 -89°, 0.035
5: C1-C2-C3-C4 30°; C7-C8-C9-C10 -80°; C8-C9-C10-C11 -64°; C9-C10-C11-C12 -87°, 0.060